**Deprotonation enthalpies, calculated (isolated molecules, 298.15 K, machine-learned potential, ±2 kJ/mol)**

CSC1CC(=O)N(CN)C1

ion formed	atom	deprotonation enthalpy (kJ/mol)
CSC1[CH-]C(=O)N(CN)C1	C	1517.3
CSC1CC(=O)N(C[NH-])C1	N	1575.8

C#CCC1CCC(S)C1

ion formed	atom	deprotonation enthalpy (kJ/mol)
C#CCC1CCC([S-])C1	S	1460.1
[C-]#CCC1CCC(S)C1	C	1552.0

CC(CCN)C(C)(C)C

ion formed	atom	deprotonation enthalpy (kJ/mol)
CC(CC[NH-])C(C)(C)C	N	1648.2

COC(=O)CC(C)CC(N)=O

ion formed	atom	deprotonation enthalpy (kJ/mol)
COC(=O)[CH-]C(C)CC(N)=O	C	1494.2
COC(=O)CC(C)CC([NH-])=O	N	1500.6
COC(=O)CC(C)[CH-]C(N)=O	C	1551.6

N#CCCO

ion formed	atom	deprotonation enthalpy (kJ/mol)
N#CCC[O-]	O	1515.1
N#C[CH-]CO	C	1521.8

Sc1cc(Cl)ccc1Cl

ion formed	atom	deprotonation enthalpy (kJ/mol)
[S-]c1cc(Cl)ccc1Cl	S	1382.0

CC(=O)OC1C=CNC=C1

ion formed	atom	deprotonation enthalpy (kJ/mol)
[CH2-]C(=O)OC1C=CNC=C1	C	1568.5

NC(=O)c1ccnc(C2CC2)n1

ion formed	atom	deprotonation enthalpy (kJ/mol)
[NH-]C(=O)c1ccnc(C2CC2)n1	N	1490.2